# Geometry and vibrations (calculated, isolated molecules, Å, at the energy minimum)

## O=C(O)[C@@H](CCBr)CC(F)(F)F, C6H8BrF3O2

Harmonic vibrations (cm^-1): 27, 33, 55, 62, 91, 138, 162, 234, 244, 295, 360, 374, 436, 494, 541, 577, 588, 631, 643, 667, 772, 795, 848, 856, 942, 987, 1031, 1090, 1109, 1138, 1161, 1188, 1192, 1240, 1283, 1295, 1305, 1338, 1338, 1392, 1421, 1449, 1474, 1487, 1494, 1812, 3036, 3076, 3091, 3103, 3107, 3136, 3167, 3758
Zero-point energy: 380.2 kJ/mol
Entropy at 298.15 K (vibrations below 60 cm^-1 counted as 60): 479.7 J/(mol K)
Rotational constants (GHz): 1.121, 0.324, 0.295

20
O=C(O)[C@@H](CCBr)CC(F)(F)F C6H8BrF3O2
H 0.95 -0.58 -0.55
H 0.68 2.49 -0.94
H 1.67 3.02 0.43
H -1.28 0.56 -2.79
H -1.39 -0.67 1.41
C 1.34 2.16 -0.14
C -0.77 -2.42 0.41
Br 2.93 1.48 -1.03
H -0.12 1.60 1.29
H 0.23 -1.24 1.83
H 1.43 0.77 1.49
F 0.34 -3.03 -0.03
C 0.70 1.12 0.75
F -1.62 -2.34 -0.62
O -1.96 0.89 -0.63
O -0.55 0.22 -2.25
C -0.92 0.38 -0.97
C 0.14 -0.10 0.00
C -0.47 -1.07 1.01
F -1.33 -3.23 1.32

## N[C@@](O)([SiH3])CC1CC1, C5H13NOSi

Harmonic vibrations (cm^-1): 62, 107, 153, 179, 206, 231, 306, 342, 348, 363, 379, 435, 495, 628, 648, 675, 791, 816, 839, 858, 889, 920, 937, 956, 963, 966, 1040, 1054, 1064, 1086, 1108, 1140, 1170, 1207, 1231, 1272, 1296, 1342, 1363, 1435, 1472, 1479, 1519, 1670, 2245, 2250, 2258, 3003, 3081, 3140, 3147, 3151, 3229, 3242, 3478, 3574, 3794
Zero-point energy: 460.8 kJ/mol
Entropy at 298.15 K (vibrations below 60 cm^-1 counted as 60): 405.9 J/(mol K)
Rotational constants (GHz): 2.721, 1.054, 0.967

21
N[C@@](O)([SiH3])CC1CC1 C5H13NOSi
O 1.06 1.03 -1.15
H -1.15 3.37 -0.71
H 1.54 0.79 -0.35
H -0.15 -0.14 1.78
H -0.86 1.68 -2.67
H 2.12 -1.41 0.10
C -0.52 -0.63 -0.33
H -0.65 0.07 -2.81
N -1.02 0.79 -2.20
H -1.58 -0.83 -0.24
H -0.11 -1.36 -1.05
Si -1.07 2.16 0.13
C 0.17 -0.82 0.99
H -2.42 1.80 0.62
H 0.32 -3.01 0.76
C 1.62 -1.23 1.04
C 0.54 -2.20 1.44
C -0.34 0.76 -0.94
H -0.19 2.42 1.28
H 2.25 -0.83 1.82
H 0.44 -2.44 2.49

## C=CC(=O)C[C@@H]1CO1, C6H8O2

Harmonic vibrations (cm^-1): 47, 96, 134, 162, 261, 344, 410, 476, 492, 576, 724, 807, 835, 878, 942, 960, 986, 1023, 1032, 1103, 1117, 1162, 1175, 1214, 1282, 1297, 1312, 1334, 1446, 1455, 1473, 1534, 1666, 1730, 3065, 3114, 3122, 3143, 3159, 3186, 3211, 3254
Zero-point energy: 339.4 kJ/mol
Entropy at 298.15 K (vibrations below 60 cm^-1 counted as 60): 373.5 J/(mol K)
Rotational constants (GHz): 3.339, 1.540, 1.152

16
C=CC(=O)C[C@@H]1CO1 C6H8O2
H 0.24 0.55 1.98
C -0.86 0.59 0.07
C 1.22 2.00 0.67
C 0.33 0.88 0.95
O -2.18 -1.16 0.98
H 1.76 2.48 1.47
H -0.61 0.85 -0.96
O 1.62 0.66 0.38
H -1.10 -2.89 -0.52
H 0.86 -2.53 -1.94
H -1.70 1.19 0.40
C -0.65 -1.91 -0.62
C -1.30 -0.86 0.19
H 0.90 -0.75 -1.47
H 1.03 2.61 -0.21
C 0.42 -1.71 -1.39